Enthalpies of isomers of C9H13F3O2Si (computed, gas phase, 298.15 K, ±0.2 kcal/mol)

isomer: enthalpy above the lowest of these (kcal/mol)
C=C/C=C(\C(=O)OC(F)(F)F)[Si](C)(C)C: 0.0
C=C/C=C(/C(=O)OC(F)(F)F)[Si](C)(C)C: 1.4